## Proton affinities of CN(C=O)CS(C)=O (calculated, isolated molecules, 298.15 K, from a machine-learned potential, ±1.9 kJ/mol)

ion formed: atom; proton affinity (kJ/mol)
- CN(C=O)CS(C)=[OH+]: O; 912.2
- CN(C=[OH+])CS(C)=O: O; 903.0